# Computed conformers (isolated molecules, atoms numbered as in the SMILES, hydrogens last, from a machine-learned potential, ±0.004 eV)

## C=CNC(C)=O

conformer,shape,energy above the lowest (eV)
1,C1-C2-N3-C4 179°; C2-N3-C4-C5 -178°,0.000
2,C1-C2-N3-C4 180°; C2-N3-C4-C5 0°,0.054
3,C1-C2-N3-C4 1°; C2-N3-C4-C5 178°,0.089
4,C1-C2-N3-C4 0°; C2-N3-C4-C5 1°,0.189

## C#COC(=O)N1CCC[C@H]1NC[C@@H](O)c1cccc(NO)c1

conformer,shape,energy above the lowest (eV)
1,C2-O3-C4-O5 4°; O3-C4-N6-C7 175°; C9-C10-N11-C12 -77°; C10-N11-C12-C13 -79°; N11-C12-C13-O14 176°,0.000
2,C2-O3-C4-O5 -1°; O3-C4-N6-C7 -3°; C9-C10-N11-C12 -67°; C10-N11-C12-C13 171°; N11-C12-C13-O14 -57°; hydrogen bond N11-H···O5 2.27 Å; hydrogen bond O14-H···N11 2.18 Å,0.060
3,C2-O3-C4-O5 1°; O3-C4-N6-C7 -1°; C9-C10-N11-C12 -98°; C10-N11-C12-C13 79°; N11-C12-C13-O14 49°; hydrogen bond O14-H···N11 2.11 Å,0.061
4,C2-O3-C4-O5 0°; O3-C4-N6-C7 -5°; C9-C10-N11-C12 -64°; C10-N11-C12-C13 -67°; N11-C12-C13-O14 178°; hydrogen bond N20-H···O5 2.20 Å,0.076
5,C2-O3-C4-O5 -1°; O3-C4-N6-C7 176°; C9-C10-N11-C12 -72°; C10-N11-C12-C13 -156°; N11-C12-C13-O14 55°; hydrogen bond O14-H···N11 2.19 Å,0.121

## c1cc2ncc(OC[C@H]3CC[C@H]4CCCC[C@H]43)cc2nn1

conformer,shape,energy above the lowest (eV)
1,C5-C6-O7-C8 -178°; C6-O7-C8-C9 179°; O7-C8-C9-C10 -179°; C11 on C12 axial; C9 on C17 equatorial,0.000
2,C5-C6-O7-C8 179°; C6-O7-C8-C9 -178°; O7-C8-C9-C10 64°; C11 on C12 axial; C9 on C17 equatorial,0.026
3,C5-C6-O7-C8 179°; C6-O7-C8-C9 -80°; O7-C8-C9-C10 -177°; C11 on C12 axial; C9 on C17 equatorial,0.039
4,C5-C6-O7-C8 178°; C6-O7-C8-C9 -178°; O7-C8-C9-C10 -52°; C11 on C12 axial; C9 on C17 equatorial,0.077
5,C5-C6-O7-C8 178°; C6-O7-C8-C9 -98°; O7-C8-C9-C10 69°; C11 on C12 axial; C9 on C17 equatorial,0.133

## c1cc2ncc(OC[C@H]3CC[C@H]4CCCC[C@@H]43)cc2nn1

conformer,shape,energy above the lowest (eV)
1,C5-C6-O7-C8 179°; C6-O7-C8-C9 -179°; O7-C8-C9-C10 62°; C11 on C12 equatorial; C9 on C17 equatorial,0.000
2,C5-C6-O7-C8 -179°; C6-O7-C8-C9 178°; O7-C8-C9-C10 175°; C11 on C12 equatorial; C9 on C17 equatorial,0.004
3,C5-C6-O7-C8 3°; C6-O7-C8-C9 177°; O7-C8-C9-C10 -61°; C11 on C12 equatorial; C9 on C17 equatorial,0.119
4,C5-C6-O7-C8 -77°; C6-O7-C8-C9 173°; O7-C8-C9-C10 173°; C11 on C12 equatorial; C9 on C17 equatorial,0.199

## c1cc2ncc(OC[C@H]3CC[C@@H]4CCCC[C@H]43)cc2nn1

conformer,shape,energy above the lowest (eV)
1,C5-C6-O7-C8 179°; C6-O7-C8-C9 -177°; O7-C8-C9-C10 -58°; C11 on C12 equatorial; C9 on C17 equatorial,0.000
2,C5-C6-O7-C8 -178°; C6-O7-C8-C9 178°; O7-C8-C9-C10 170°; C11 on C12 equatorial; C9 on C17 equatorial,0.005
3,C5-C6-O7-C8 180°; C6-O7-C8-C9 -179°; O7-C8-C9-C10 62°; C11 on C12 equatorial; C9 on C17 equatorial,0.009
4,C5-C6-O7-C8 179°; C6-O7-C8-C9 -79°; O7-C8-C9-C10 172°; C11 on C12 equatorial; C9 on C17 equatorial,0.044
5,C5-C6-O7-C8 172°; C6-O7-C8-C9 113°; O7-C8-C9-C10 -60°; C11 on C12 equatorial; C9 on C17 equatorial,0.117

## c1cc2ncc(OC[C@H]3CC[C@@H]4CCCC[C@@H]43)cc2nn1

conformer,shape,energy above the lowest (eV)
1,C5-C6-O7-C8 -179°; C6-O7-C8-C9 179°; O7-C8-C9-C10 67°; C11 on C12 equatorial; C9 on C17 axial,0.000
2,C5-C6-O7-C8 -177°; C6-O7-C8-C9 179°; O7-C8-C9-C10 -56°; C11 on C12 equatorial; C9 on C17 axial,0.004
3,C5-C6-O7-C8 -178°; C6-O7-C8-C9 -180°; O7-C8-C9-C10 63°; C11 on C12 axial; C9 on C17 equatorial,0.029
4,C5-C6-O7-C8 -177°; C6-O7-C8-C9 78°; O7-C8-C9-C10 59°; C11 on C12 axial; C9 on C17 equatorial,0.061
5,C5-C6-O7-C8 -178°; C6-O7-C8-C9 -180°; O7-C8-C9-C10 66°,0.134